Bonds broken and formed, calculated (gas phase, 298.15 K, bond dissociation enthalpies in kcal/mol, machine-learned potential, ±0.5 kcal/mol)

CCc1ccc(F)[nH]1 + hydrogen peroxide, OO → CC(O)c1ccc(F)[nH]1 + water, O; broken C-H in CCc1ccc(F)[nH]1 84.7, O-O in hydrogen peroxide, OO 50.1; formed C-O in CC(O)c1ccc(F)[nH]1 82.0, H-O in water, O 118.6; ΔH 134.8 - 200.6 = -65.8 kcal/mol

CCc1ccc[nH]1 + hydrogen fluoride, F → CCF + pyrrole, c1cc[nH]c1; broken C-C in CCc1ccc[nH]1 109.5, F-H in hydrogen fluoride, F 136.3; formed C-F in CCF 113.1, C-H in pyrrole, c1cc[nH]c1 119.8; ΔH 245.8 - 232.9 = 12.9 kcal/mol

COc1ccc(C)[nH]1 + chlorine, ClCl → hydrogen chloride, Cl + COc1[nH]c(C)cc1Cl; broken H-C in COc1ccc(C)[nH]1 120.1, Cl-Cl in chlorine, ClCl 57.8; formed H-Cl in hydrogen chloride, Cl 103.0, C-Cl in COc1[nH]c(C)cc1Cl 99.5; ΔH 177.9 - 202.5 = -24.6 kcal/mol